Isomers (calculated, isolated molecules, 298.15 K, ±0.2 kcal/mol)

C9H14O2:

isomer,ΔH relative to the lowest isomer listed (kcal/mol)
C=C[C@H](C=O)C[C@@H](C=C)OC,0.4
C=C[C@H](C=O)C[C@H](C=C)OC,0.0

C3H6N2O2S:

isomer,ΔH relative to the lowest isomer listed (kcal/mol)
O=[N+]([O-])C/N=C\CS,3.1
O=[N+]([O-])C/N=C/CS,0.0